## Calculated conformers of CC(=O)[C@@H]1CC[C@@H](S(C)(=O)=O)CC1 (gas phase, atoms numbered as in the SMILES, hydrogens last, ±0.004 eV)

conformer	shape	energy above the lowest (eV)
1	C1-C2-C4-C5 -84°; C6-C7-S8-C9 -173°; C2 on C4 equatorial; S8 on C7 equatorial	0.000
2	C1-C2-C4-C5 -165°; C6-C7-S8-C9 63°; C2 on C4 equatorial; S8 on C7 equatorial	0.038
3	C1-C2-C4-C5 -88°; C6-C7-S8-C9 -68°	0.191
4	C1-C2-C4-C5 -165°; C6-C7-S8-C9 -67°	0.202